Calculated positions (Å), relaxed positions (Å), forces (eV/Å, ±0.009) and work on the way back, half of force times distance (eV), a distorted molecule. Atoms in the order of the SMILES, hydrogens last

C=CO[C@H](C=O)/C=C\CF

atom x y z x0 y0 z0 Fx Fy Fz work
C1 -1.078 1.454 -1.900 -1.068 1.456 -1.947 0.568 0.531 -2.443 0.061
C2 0.124 1.052 -2.379 0.138 1.054 -2.348 -0.550 -0.911 4.384 0.063
O3 1.069 0.409 -1.524 1.086 0.411 -1.617 -0.295 0.791 -6.209 0.287
C4 0.722 0.110 -0.283 0.767 0.162 -0.257 1.171 2.544 2.606 0.126
C5 2.096 -0.046 0.350 2.103 -0.127 0.415 -1.323 -4.166 5.819 0.353
O6 2.139 -0.728 1.451 2.215 -0.755 1.435 0.666 2.821 -4.207 0.021
C7 -0.213 -0.986 -0.088 -0.201 -0.975 -0.113 0.259 -1.304 -3.564 0.039
C8 -0.820 -1.357 0.996 -0.837 -1.349 0.996 -1.291 0.616 2.409 0.013
C9 -0.851 -0.639 2.355 -0.808 -0.687 2.333 1.417 -2.092 0.693 0.073
F10 -0.360 0.641 2.266 -0.443 0.650 2.243 -0.626 0.374 -0.058 0.028
H11 -1.679 2.004 -2.669 -1.693 1.970 -2.659 0.306 -0.600 1.161 0.014
H12 -1.439 1.286 -0.899 -1.454 1.288 -0.955 -0.013 0.013 -0.110 0.003
H13 0.532 1.179 -3.325 0.493 1.214 -3.355 0.427 0.273 -1.447 0.018
H14 0.383 1.079 0.136 0.388 1.077 0.207 -0.349 -0.489 0.629 0.022
H15 2.983 0.375 -0.101 2.969 0.317 -0.102 0.146 0.281 -0.225 -0.009
H16 -0.363 -1.598 -1.066 -0.320 -1.570 -1.010 0.282 0.961 1.875 0.072
H17 -1.437 -2.220 0.916 -1.444 -2.245 0.955 -0.440 -0.609 0.248 0.014
H18 -0.076 -1.176 3.028 -0.093 -1.178 2.991 -1.477 0.592 -0.854 0.028
H19 -1.870 -0.685 2.845 -1.797 -0.716 2.791 1.125 0.371 -0.707 0.054

Sum of the work: 1.281 eV. Energy above the relaxed shape: 1.304 eV